Tautomers, calculated (gas phase, 298.15 K, machine-learned potential, ±3 kJ/mol)

| tautomer A | tautomer B | ΔH (A to B) (kJ/mol) | ΔG (A to B) (kJ/mol) | B at equilibrium (%) |
| --- | --- | --- | --- | --- |
| O=C(O)c1nc(O)n[nH]1 | O=C(O)c1nnc(O)[nH]1 | 16.5 | 16.2 | <1 |
| O=C(O)c1nc(O)n[nH]1 | O=C(O)c1n[nH]c(O)n1 | 10.1 | 9.5 | 2 |
| O=C(O)c1nc(O)n[nH]1 | O=C(O)c1nc(=O)[nH][nH]1 | 40.1 | 40.0 | <1 |
| O=C(O)c1nc(O)n[nH]1 | OC1=NC(=C(O)O)N=N1 | 106.0 | 106.6 | <1 |
| O=C(O)c1nc(S(=O)(=O)c2nnc[nH]2)n[nH]1 | O=C(O)c1nc(S(=O)(=O)c2nc[nH]n2)n[nH]1 | -15.8 | -15.6 | >99 |
| O=C(O)c1nc(S(=O)(=O)c2nnc[nH]2)n[nH]1 | O=C(O)c1n[nH]c(S(=O)(=O)c2ncn[nH]2)n1 | -16.9 | -17.6 | >99 |
| O=C(O)c1nc(S(=O)(=O)c2nnc[nH]2)n[nH]1 | O=S(=O)(C1=NC(=C(O)O)N=N1)c1ncn[nH]1 | 86.5 | 87.1 | <1 |
| O=C(O)c1nc(S(=O)(=O)c2nnc[nH]2)n[nH]1 | O=C(O)C1N=NC(S(=O)(=O)c2ncn[nH]2)=N1 | 126.1 | 123.4 | <1 |
| O=C(O)c1nc[nH]c1CCCC1CCCCN1 | O=C(O)c1[nH]cnc1CCCC1CCCCN1 | 14.2 | 9.0 | 3 |
| O=C(O)c1nc[nH]c1CCCC1CCCCN1 | O=C(O)C1N=CN=C1CCCC1CCCCN1 | 95.1 | 92.3 | <1 |
| O=C(O)c1nc[nH]c1CCCC1CCCCN1 | OC(O)=C1N=CN=C1CCCC1CCCCN1 | 112.5 | 110.8 | <1 |